# Electron affinities of radicals (calculated, gas phase, 298.15 K, ±2 kJ/mol)

radical: anion, electron affinity (kJ/mol)
- [C]#CC1CC(C=O)OC1=O: [C-]#CC1CC(C=O)OC1=O, 357.5
- C#C[C]1CC(C=O)OC1=O: C#C[C-]1CC(C=O)OC1=O, 235.5
- C#CC1C[C](C=O)OC1=O: C#CC1C[C-](C=O)OC1=O, 202.7
- [NH]C1C=COC=C1: [NH-]C1C=COC=C1, 114.3
- C[Si](C)(C)[CH]C(=O)CCC#N: C[Si](C)(C)[CH-]C(=O)CCC#N, 259.5
- C[Si](C)(C)CC(=O)[CH]CC#N: C[Si](C)(C)CC(=O)[CH-]CC#N, 236.1
- C[Si](C)(C)CC(=O)C[CH]C#N: C[Si](C)(C)CC(=O)C[CH-]C#N, 179.9